## Reaction enthalpies from bond strengths, computed (gas phase, 298.15 K, bond dissociation enthalpies in kJ/mol, from a machine-learned potential, ±1.9 kJ/mol)

Nc1c[nH]cn1 + ClCl → NCl + Clc1c[nH]cn1: ΔH 20.3 kJ/mol
  broken: N-C in Nc1c[nH]cn1 452.7, Cl-Cl in ClCl 242.0
  formed: N-Cl in NCl 256.4, C-Cl in Clc1c[nH]cn1 418.0

Nc1nc(C=O)c[nH]1 + F → O=CF + Nc1ncc[nH]1: ΔH 16.7 kJ/mol
  broken: C-C in Nc1nc(C=O)c[nH]1 443.1, F-H in F 570.3
  formed: C-F in O=CF 504.0, C-H in Nc1ncc[nH]1 492.7

Nc1nc(F)c[nH]1 + N → NN + Fc1c[nH]cn1: ΔH 146.7 kJ/mol
  broken: N-C in Nc1nc(F)c[nH]1 464.5, N-H in N 448.6
  formed: N-N in NN 273.5, C-H in Fc1c[nH]cn1 492.9